Bond dissociation enthalpy by substituent (calculated, isolated molecules, 298.15 K, ±0.5 kcal/mol):

{"substituent": "acetamido", "molecule": "CC(=O)NCc1cccc(C(C)=O)c1", "product": "CC(=O)N[CH]c1cccc(C(C)=O)c1 + [H]", "bond_dissociation_enthalpy_kcal_per_mol": 82.4}
{"substituent": "4-cyanophenyl", "molecule": "CC(=O)c1cccc(Cc2ccc(C#N)cc2)c1", "product": "CC(=O)c1cccc([CH]c2ccc(C#N)cc2)c1 + [H]", "bond_dissociation_enthalpy_kcal_per_mol": 82.9}
{"substituent": "methylthio", "molecule": "CSCc1cccc(C(C)=O)c1", "product": "CS[CH]c1cccc(C(C)=O)c1 + [H]", "bond_dissociation_enthalpy_kcal_per_mol": 83.9}
{"substituent": "chloromethyl", "molecule": "CC(=O)c1cccc(CCCl)c1", "product": "CC(=O)c1cccc([CH]CCl)c1 + [H]", "bond_dissociation_enthalpy_kcal_per_mol": 88.4}
{"substituent": "carboxymethyl", "molecule": "CC(=O)c1cccc(CCC(=O)O)c1", "product": "CC(=O)c1cccc([CH]CC(=O)O)c1 + [H]", "bond_dissociation_enthalpy_kcal_per_mol": 89.0}